# Reaction enthalpies from bond strengths (computed, isolated molecules, 298.15 K, bond dissociation enthalpies in kcal/mol, machine-learned potential, ±0.5 kcal/mol)

C#CCC(=O)N(C)CC=C + O → C#CO + C=CCN(C)C(C)=O; broken C-C in C#CCC(=O)N(C)CC=C 120.7, O-H in O 118.6; formed C-O in C#CO 122.4, C-H in C=CCN(C)C(C)=O 98.8; ΔH 239.3 - 221.2 = 18.1 kcal/mol